**Tautomeric equilibria (calculated, isolated molecules, 298.15 K, from a machine-learned potential, ±0.5 kcal/mol)**

{"tautomer_a": "OC1=CC(C(F)(F)F)CN1C1CC1", "tautomer_b": "O=C1CC(C(F)(F)F)CN1C1CC1", "delta_h_a_to_b_kcal_per_mol": -24.9, "delta_g_a_to_b_kcal_per_mol": -25.2, "b_at_equilibrium": ">99"}
{"tautomer_a": "OCN1CC(C(F)(F)F)C=C1O", "tautomer_b": "O=C1CC(C(F)(F)F)CN1CO", "delta_h_a_to_b_kcal_per_mol": -26.0, "delta_g_a_to_b_kcal_per_mol": -26.2, "b_at_equilibrium": ">99"}
{"tautomer_a": "OC1=CC(C(F)(F)F)CN1F", "tautomer_b": "O=C1CC(C(F)(F)F)CN1F", "delta_h_a_to_b_kcal_per_mol": -14.9, "delta_g_a_to_b_kcal_per_mol": -14.7, "b_at_equilibrium": ">99"}
{"tautomer_a": "O=[N+]([O-])N1CC(C(F)(F)F)C=C1O", "tautomer_b": "O=C1CC(C(F)(F)F)CN1[N+](=O)[O-]", "delta_h_a_to_b_kcal_per_mol": -13.6, "delta_g_a_to_b_kcal_per_mol": -14.2, "b_at_equilibrium": ">99"}
{"tautomer_a": "OC1=CC(C2CC2)CN1C(F)(F)F", "tautomer_b": "O=C1CC(C2CC2)CN1C(F)(F)F", "delta_h_a_to_b_kcal_per_mol": -23.0, "delta_g_a_to_b_kcal_per_mol": -23.0, "b_at_equilibrium": ">99"}
{"tautomer_a": "OCN1CC(C2CC2)C=C1O", "tautomer_b": "O=C1CC(C2CC2)CN1CO", "delta_h_a_to_b_kcal_per_mol": -27.7, "delta_g_a_to_b_kcal_per_mol": -28.3, "b_at_equilibrium": ">99"}
{"tautomer_a": "OC1=CC(C2CC2)CN1Cc1ccccc1", "tautomer_b": "O=C1CC(C2CC2)CN1Cc1ccccc1", "delta_h_a_to_b_kcal_per_mol": -28.5, "delta_g_a_to_b_kcal_per_mol": -28.5, "b_at_equilibrium": ">99"}
{"tautomer_a": "OC1=CC(C2CC2)CN1F", "tautomer_b": "O=C1CC(C2CC2)CN1F", "delta_h_a_to_b_kcal_per_mol": -16.3, "delta_g_a_to_b_kcal_per_mol": -16.2, "b_at_equilibrium": ">99"}
{"tautomer_a": "O=[N+]([O-])N1CC(C2CC2)C=C1O", "tautomer_b": "O=C1CC(C2CC2)CN1[N+](=O)[O-]", "delta_h_a_to_b_kcal_per_mol": -14.7, "delta_g_a_to_b_kcal_per_mol": -15.2, "b_at_equilibrium": ">99"}
{"tautomer_a": "OC1=CC(C2CC2)CN1c1ccccc1", "tautomer_b": "O=C1CC(C2CC2)CN1c1ccccc1", "delta_h_a_to_b_kcal_per_mol": -28.5, "delta_g_a_to_b_kcal_per_mol": -28.3, "b_at_equilibrium": ">99"}
{"tautomer_a": "OCC1C=C(O)N(C(F)(F)F)C1", "tautomer_b": "O=C1CC(CO)CN1C(F)(F)F", "delta_h_a_to_b_kcal_per_mol": -22.1, "delta_g_a_to_b_kcal_per_mol": -22.5, "b_at_equilibrium": ">99"}
{"tautomer_a": "OCC1C=C(O)N(C2CC2)C1", "tautomer_b": "O=C1CC(CO)CN1C1CC1", "delta_h_a_to_b_kcal_per_mol": -24.9, "delta_g_a_to_b_kcal_per_mol": -25.4, "b_at_equilibrium": ">99"}